Calculated enthalpies of isomers (gas phase, 298.15 K)

**C7H12O (±0.008 eV)**

isomer        ΔH relative to the lowest isomer listed (eV)
C=CCOC/C=C\C  0.044
C=CCOC/C=C/C  0.000

**C10H11ClO (±0.01 eV)**

isomer                         ΔH relative to the lowest isomer listed (eV)
COc1ccc([C@@H]2C[C@@H]2Cl)cc1  0.040
COc1ccc([C@@H]2C[C@H]2Cl)cc1   0.000

**C11H12O (±0.01 eV)**

isomer                         ΔH relative to the lowest isomer listed (eV)
CC#C[C@@H]1CC[C@@H](C#CC)C1=O  0.000
CC#C[C@@H]1CC[C@H](C#CC)C1=O   0.018

**C9H10N2O (±0.02 eV)**

isomer                 ΔH relative to the lowest isomer listed (eV)
COc1ccc2c(N)c[nH]c2c1  0.000
OCCc1ccc2cn[nH]c2c1    0.009

**C5H12N2OS (±0.018 eV)**

isomer               ΔH relative to the lowest isomer listed (eV)
CSCN(C=O)CCN         0.649
CC(=O)N[C@@H](CN)CS  0.066
CC(=O)NC[C@@H](N)CS  0.000

**C10H15BO3 (±0.03 eV)**

isomer                          ΔH relative to the lowest isomer listed (eV)
OB(O)[C@H]1CC[C@H](c2ccco2)CC1  0.444
Cc1ccc(C[C@@H](CO)B(O)O)cc1     0.000
COc1ccc(CCCB(O)O)cc1            0.410

**C8H12ClNO (±0.009 eV)**

isomer                      ΔH relative to the lowest isomer listed (eV)
C=C[C@@H](Cl)N/C=C\CC(C)=O  0.000
C=C[C@@H](Cl)N/C=C/CC(C)=O  0.138

**C8H10OS (±0.009 eV)**

isomer                  ΔH relative to the lowest isomer listed (eV)
CC#C/C=C/[C@@H](C=O)SC  0.041
CC#C/C=C\[C@@H](C=O)SC  0.000